Conformers, calculated (isolated molecules, atoms numbered as in the SMILES, hydrogens last, from a machine-learned potential, ±0.1 kcal/mol):

**CC(=O)O[C@@H]1CC(=O)N(OC(C)=O)C1**

conformer  shape                                                                           relative energy (kcal/mol)
1          C1-C2-O4-C5 179°; C2-O4-C5-C6 -168°; C7-N9-O10-C11 64°; N9-O10-C11-C12 -173°    0.00
2          C1-C2-O4-C5 179°; C2-O4-C5-C6 -79°; C7-N9-O10-C11 64°; N9-O10-C11-C12 -172°     0.34
3          C1-C2-O4-C5 178°; C2-O4-C5-C6 -173°; C7-N9-O10-C11 68°; N9-O10-C11-C12 -173°    1.44
4          C1-C2-O4-C5 -178°; C2-O4-C5-C6 -171°; C7-N9-O10-C11 -107°; N9-O10-C11-C12 174°  1.66
5          C1-C2-O4-C5 -180°; C2-O4-C5-C6 -76°; C7-N9-O10-C11 103°; N9-O10-C11-C12 -174°   2.55

**COC(=O)[C@@]1([N+](=O)[O-])Cc2cnn(C(C)=O)c2CO1**

conformer  shape                                                                    relative energy (kcal/mol)
1          C1-O2-C3-O4 1°; O2-C3-C5-N6 51°; C3-C5-N6-O7 -123°; N12-N13-C14-C15 -1°  0.00
2          C1-O2-C3-O4 2°; O2-C3-C5-N6 -167°; C3-C5-N6-O7 76°; N12-N13-C14-C15 -2°  1.81
3          C1-O2-C3-O4 -2°; O2-C3-C5-N6 -47°; C3-C5-N6-O7 -72°; N12-N13-C14-C15 1°  2.20
4          C1-O2-C3-O4 1°; O2-C3-C5-N6 128°; C3-C5-N6-O7 107°; N12-N13-C14-C15 1°   2.47

**CP(C)/C(=N/O)c1cccnn1**

conformer  shape                                                   relative energy (kcal/mol)
1          C1-P2-C4-N5 2°; C4-N5-O6-H19 -177°; P2-C4-C7-C8 145°    0.00
2          C1-P2-C4-N5 126°; C4-N5-O6-H19 -177°; P2-C4-C7-C8 153°  0.07

**CP(C)/C(=N\O)c1cccnn1**

conformer  shape                                                  relative energy (kcal/mol)
1          C1-P2-C4-N5 159°; C4-N5-O6-H19 175°; P2-C4-C7-C8 146°  0.00
2          C1-P2-C4-N5 78°; C4-N5-O6-H19 179°; P2-C4-C7-C8 -124°  0.54
3          C1-P2-C4-N5 127°; C4-N5-O6-H19 0°; P2-C4-C7-C8 179°    0.62